Bonds broken and formed, computed (gas phase, 298.15 K, bond dissociation enthalpies in kJ/mol, from a machine-learned potential, ±2 kJ/mol)

CC(=S)c1ccccc1 + S → CS + S=Cc1ccccc1
Broken: C-C in CC(=S)c1ccccc1 349, S-H in S 380
Formed: C-S in CS 311, C-H in S=Cc1ccccc1 386
ΔH = 729 - 697 = 32 kJ/mol

CC(C)(C)CCCCCN + [H][H] → CCCC(C)(C)C + CCN
Broken: C-C in CC(C)(C)CCCCCN 372, H-H in [H][H] 435
Formed: C-H in CCCC(C)(C)C 424, C-H in CCN 426
ΔH = 807 - 850 = -43 kJ/mol

COC(O)(CP(C)C)C(C)C + F → CF + CC(C)C(O)(O)CP(C)C
Broken: C-O in COC(O)(CP(C)C)C(C)C 352, F-H in F 570
Formed: C-F in CF 461, O-H in CC(C)C(O)(O)CP(C)C 450
ΔH = 922 - 911 = 11 kJ/mol